Relaxed molecules: calculated positions (pm); atoms in no particular order

atom x y z
C1 191.6 -141.8 100.3
C2 -142.7 -49.7 -55.4
H3 -14.2 -183.3 143.2
F4 -183.1 235.0 -95.7
H5 -317.5 50.2 25.5
H6 -161.6 -16.1 -157.3
C7 281.3 -78.3 15.1
C8 96.5 1.4 -117.5
H9 -192.8 14.7 145.3
C10 233.4 -6.7 -94.0
H11 387.6 -84.8 33.4
H12 228.1 -198.2 185.1
C13 -209.9 46.9 42.5
C14 55.0 -133.3 76.6
F15 -222.2 269.1 116.9
H16 -189.4 -147.6 -44.5
H17 59.6 57.3 -202.4
C18 -157.7 187.1 29.5
H19 -50.6 196.8 47.1
C20 5.7 -61.7 -32.6
H21 302.5 42.6 -161.1

SMILES: FC(F)CCc1ccccc1

atom x y z
C1 -207.6 102.6 -6.3
H2 -338.3 -67.3 26.9
H3 -289.0 175.5 0.0
H4 281.5 -227.3 -7.0
H5 -336.5 -9.1 -138.7
N6 160.1 -9.2 28.2
C7 295.7 -14.1 34.8
H8 107.0 -92.0 5.4
C9 -108.0 151.0 -107.3
C10 -273.0 -30.0 -52.4
H11 415.3 -177.1 98.6
C12 -175.4 -138.8 -93.8
H13 22.0 87.7 255.5
O14 -89.4 -183.3 11.2
H15 160.9 188.2 75.8
H16 -231.3 -225.5 -129.1
H17 -146.7 179.1 -204.6
H18 -113.4 -102.9 -176.3
C19 85.8 115.1 45.7
H20 91.1 189.7 -162.0
C21 -16.1 98.0 154.6
C22 -147.3 90.8 130.7
O23 364.5 83.8 58.4
C24 23.2 156.9 -84.3
H25 423.6 -143.8 -73.8
C26 356.1 -150.3 11.4
H27 -216.1 75.7 213.2
H28 -98.8 -122.8 85.2

SMILES: CC(=O)N[C@@H]1C=C[C@H](CCO)C=C1

atom x y z
C1 -270.2 28.6 182.6
H2 -182.9 -97.6 -170.5
H3 -76.4 42.7 -198.5
C4 -106.0 -34.0 -127.6
C5 345.9 -99.4 -45.1
O6 214.5 -153.0 -63.1
H7 -206.2 222.9 255.7
C8 122.4 -61.1 -90.7
C9 -126.4 145.5 59.5
H10 -58.4 220.5 23.3
H11 347.6 -31.5 39.8
H12 409.6 -185.1 -26.8
C13 -154.2 28.0 -2.4
O14 142.0 57.2 -101.5
H15 -339.3 -15.5 252.1
H16 377.8 -46.3 -134.3
C17 -202.5 146.0 180.7
O18 -242.4 -44.9 72.0
O19 5.2 -123.1 -105.0

SMILES: COC(=O)OCc1ccco1